**Geometry (computed, isolated molecules, Å, at the energy minimum)**

18
C5H9N3O
H -2.594 2.180 2.259
H -2.710 0.685 1.287
H 0.777 -2.450 0.969
C -2.038 1.389 1.771
H -0.041 -2.469 -1.261
N 0.348 1.706 -0.870
H 1.706 0.729 -2.240
H 1.562 -2.015 -1.808
H -1.419 0.854 2.488
C 0.857 -1.918 -0.983
C 0.512 -0.478 -0.797
O -1.218 2.040 0.799
H 2.268 -2.080 0.473
C 0.993 0.618 -1.445
H 0.456 2.677 -1.093
C -0.469 1.200 0.082
N 1.425 -2.568 0.199
N -0.413 -0.098 0.172
SMILES: COc1nc(CN)c[nH]1